Computed enthalpies of homolysis (gas phase, 298.15 K, machine-learned potential, ±2 kJ/mol):

CN(C)c1ccc(N(C)C)o1:

bond  radicals formed                               enthalpy of homolysis (kJ/mol)
C-N   methyl radical, [CH3] + C[N]c1ccc(N(C)C)o1    236
C-N   C[N]C + CN(C)c1cc[c]o1                        435
C-H   [CH2]N(C)c1ccc(N(C)C)o1 + hydrogen atom, [H]  386
C-H   CN(C)c1[c]cc(N(C)C)o1 + hydrogen atom, [H]    482

NC(=O)c1cccc([N+](=O)[O-])c1[N+](=O)[O-]:

bond  radicals formed                                                   enthalpy of homolysis (kJ/mol)
C-N   amino radical, [NH2] + O=[C]c1cccc([N+](=O)[O-])c1[N+](=O)[O-]    421
C-C   N[C]=O + O=[N+]([O-])c1[c]cccc1[N+](=O)[O-]                       421
N-H   [NH]C(=O)c1cccc([N+](=O)[O-])c1[N+](=O)[O-] + hydrogen atom, [H]  472
C-H   NC(=O)c1[c]ccc([N+](=O)[O-])c1[N+](=O)[O-] + hydrogen atom, [H]   482
C-H   NC(=O)c1c[c]cc([N+](=O)[O-])c1[N+](=O)[O-] + hydrogen atom, [H]   479
C-H   NC(=O)c1cc[c]c([N+](=O)[O-])c1[N+](=O)[O-] + hydrogen atom, [H]   485
C-N   NC(=O)c1ccc[c]c1[N+](=O)[O-] + O=[N+][O-]                         283
C-N   NC(=O)c1[c]c([N+](=O)[O-])ccc1 + O=[N+][O-]                       252

CC(=N)OCCl:

bond  radicals formed                      enthalpy of homolysis (kJ/mol)
C-C   methyl radical, [CH3] + N=[C]OCCl    400
C-O   C[C]=N + [O]CCl                      393
C-O   CC(=N)[O] + [CH2]Cl                  320
C-Cl  [CH2]OC(C)=N + chlorine atom, [Cl]   342
C-H   [CH2]C(=N)OCCl + hydrogen atom, [H]  403
N-H   CC(=[N])OCCl + hydrogen atom, [H]    414
C-H   CC(=N)O[CH]Cl + hydrogen atom, [H]   406